## Enthalpies of isomers of C7H13BO4 (computed, isolated molecules, 298.15 K, ±2 kJ/mol)

| isomer | ΔH relative to the lowest isomer listed (kJ/mol) |
| --- | --- |
| C=C[C@@H](O/C=C\CCO)B(O)O | 179.2 |
| O=C(CB(O)O)OCC1CCC1 | 29.8 |
| O=C(O)[C@@H](CB(O)O)C1CCC1 | 3.7 |
| CC(C)CC(=O)C(=O)CB(O)O | 0.0 |